Tautomeric equilibria (computed, gas phase, 298.15 K, ±0.4 kcal/mol)

{"tautomer_a": "CC(=O)CC=CF", "tautomer_b": "C=C(O)CC=CF", "delta_h_a_to_b_kcal_per_mol": 12.0, "delta_g_a_to_b_kcal_per_mol": 12.7, "b_at_equilibrium": "<1"}
{"tautomer_a": "CC(=O)CC=CF", "tautomer_b": "CC(O)=CC=CF", "delta_h_a_to_b_kcal_per_mol": 6.3, "delta_g_a_to_b_kcal_per_mol": 6.9, "b_at_equilibrium": "<1"}
{"tautomer_a": "CC(=O)CC=CO", "tautomer_b": "CC(O)=CCC=O", "delta_h_a_to_b_kcal_per_mol": 2.7, "delta_g_a_to_b_kcal_per_mol": 2.9, "b_at_equilibrium": "<1"}
{"tautomer_a": "CC(=O)CC=CO", "tautomer_b": "C=C(O)CC=CO", "delta_h_a_to_b_kcal_per_mol": 13.1, "delta_g_a_to_b_kcal_per_mol": 13.4, "b_at_equilibrium": "<1"}
{"tautomer_a": "CC(=O)CC=CO", "tautomer_b": "CC(O)=CC=CO", "delta_h_a_to_b_kcal_per_mol": 10.1, "delta_g_a_to_b_kcal_per_mol": 9.6, "b_at_equilibrium": "<1"}
{"tautomer_a": "CC(=O)CC=CO", "tautomer_b": "CC(=O)CCC=O", "delta_h_a_to_b_kcal_per_mol": -7.2, "delta_g_a_to_b_kcal_per_mol": -7.9, "b_at_equilibrium": ">99"}
{"tautomer_a": "CC(=O)CC=COC(C)=O", "tautomer_b": "CC(=O)OC=CC=C(C)O", "delta_h_a_to_b_kcal_per_mol": 5.5, "delta_g_a_to_b_kcal_per_mol": 5.8, "b_at_equilibrium": "<1"}
{"tautomer_a": "CC(=O)CC=COC(C)=O", "tautomer_b": "C=C(O)CC=COC(C)=O", "delta_h_a_to_b_kcal_per_mol": 11.1, "delta_g_a_to_b_kcal_per_mol": 12.4, "b_at_equilibrium": "<1"}
{"tautomer_a": "CC(=O)CC=COC(C)=O", "tautomer_b": "C=C(O)OC=CC=C(C)O", "delta_h_a_to_b_kcal_per_mol": 31.5, "delta_g_a_to_b_kcal_per_mol": 32.3, "b_at_equilibrium": "<1"}
{"tautomer_a": "CC(=O)CC=COC(C)=O", "tautomer_b": "C=C(O)CC=COC(=C)O", "delta_h_a_to_b_kcal_per_mol": 38.4, "delta_g_a_to_b_kcal_per_mol": 39.4, "b_at_equilibrium": "<1"}
{"tautomer_a": "CC(=O)CC=CS", "tautomer_b": "C=C(O)CCC=S", "delta_h_a_to_b_kcal_per_mol": 13.2, "delta_g_a_to_b_kcal_per_mol": 13.3, "b_at_equilibrium": "<1"}
{"tautomer_a": "CC(=O)CC=CS", "tautomer_b": "CC(O)=CCC=S", "delta_h_a_to_b_kcal_per_mol": 9.6, "delta_g_a_to_b_kcal_per_mol": 10.2, "b_at_equilibrium": "<1"}
{"tautomer_a": "CC(=O)CC=CS", "tautomer_b": "CC(=O)CCC=S", "delta_h_a_to_b_kcal_per_mol": 1.3, "delta_g_a_to_b_kcal_per_mol": 0.8, "b_at_equilibrium": 22}
{"tautomer_a": "CC(=O)CC=CS", "tautomer_b": "C=C(O)CC=CS", "delta_h_a_to_b_kcal_per_mol": 12.4, "delta_g_a_to_b_kcal_per_mol": 12.7, "b_at_equilibrium": "<1"}
{"tautomer_a": "CC(=O)CC=CS(C)(=O)=O", "tautomer_b": "CC(O)=CC=CS(C)(=O)=O", "delta_h_a_to_b_kcal_per_mol": 4.6, "delta_g_a_to_b_kcal_per_mol": 4.0, "b_at_equilibrium": "<1"}
{"tautomer_a": "CC(=O)CC=CS(C)(=O)=O", "tautomer_b": "C=C(O)CC=CS(C)(=O)=O", "delta_h_a_to_b_kcal_per_mol": 11.4, "delta_g_a_to_b_kcal_per_mol": 11.9, "b_at_equilibrium": "<1"}
{"tautomer_a": "CC(=O)NC=CC(=O)O", "tautomer_b": "C=C(O)NC=CC(=O)O", "delta_h_a_to_b_kcal_per_mol": 23.8, "delta_g_a_to_b_kcal_per_mol": 24.3, "b_at_equilibrium": "<1"}
{"tautomer_a": "CC(=O)NC=CC(=O)O", "tautomer_b": "CC(O)=NC=CC(=O)O", "delta_h_a_to_b_kcal_per_mol": 19.9, "delta_g_a_to_b_kcal_per_mol": 20.4, "b_at_equilibrium": "<1"}
{"tautomer_a": "CC(=O)NC=CC(=O)O", "tautomer_b": "C=C(O)N=CCC(=O)O", "delta_h_a_to_b_kcal_per_mol": 29.9, "delta_g_a_to_b_kcal_per_mol": 30.3, "b_at_equilibrium": "<1"}
{"tautomer_a": "CC(=O)NC=CC(=O)O", "tautomer_b": "CC(=O)N=CCC(=O)O", "delta_h_a_to_b_kcal_per_mol": 15.7, "delta_g_a_to_b_kcal_per_mol": 14.8, "b_at_equilibrium": "<1"}
{"tautomer_a": "CC(=O)NC=CC(=O)OO", "tautomer_b": "CC(=O)N=CCC(=O)OO", "delta_h_a_to_b_kcal_per_mol": 16.1, "delta_g_a_to_b_kcal_per_mol": 15.3, "b_at_equilibrium": "<1"}
{"tautomer_a": "CC(=O)NC=CC(=O)OO", "tautomer_b": "C=C(O)N=CCC(=O)OO", "delta_h_a_to_b_kcal_per_mol": 30.4, "delta_g_a_to_b_kcal_per_mol": 30.6, "b_at_equilibrium": "<1"}
{"tautomer_a": "CC(=O)NC=CC(=O)OO", "tautomer_b": "CC(=O)N=CC=C(O)OO", "delta_h_a_to_b_kcal_per_mol": 31.0, "delta_g_a_to_b_kcal_per_mol": 31.5, "b_at_equilibrium": "<1"}
{"tautomer_a": "CC(=O)NC=CCC(=O)O", "tautomer_b": "CC(O)=NC=CC=C(O)O", "delta_h_a_to_b_kcal_per_mol": 27.3, "delta_g_a_to_b_kcal_per_mol": 28.2, "b_at_equilibrium": "<1"}
{"tautomer_a": "CC(=O)NC=CCC(=O)O", "tautomer_b": "C=C(O)NC=CC=C(O)O", "delta_h_a_to_b_kcal_per_mol": 44.2, "delta_g_a_to_b_kcal_per_mol": 45.2, "b_at_equilibrium": "<1"}
{"tautomer_a": "CC(=O)NC=CCC(=O)O", "tautomer_b": "CC(=O)N=CCCC(=O)O", "delta_h_a_to_b_kcal_per_mol": 6.6, "delta_g_a_to_b_kcal_per_mol": 6.4, "b_at_equilibrium": "<1"}
{"tautomer_a": "CC(=O)NC=CCC(=O)O", "tautomer_b": "CC(=O)NC=CC=C(O)O", "delta_h_a_to_b_kcal_per_mol": 21.4, "delta_g_a_to_b_kcal_per_mol": 21.1, "b_at_equilibrium": "<1"}
{"tautomer_a": "CC(=O)NC=CCF", "tautomer_b": "CC(O)=NC=CCF", "delta_h_a_to_b_kcal_per_mol": 12.6, "delta_g_a_to_b_kcal_per_mol": 12.7, "b_at_equilibrium": "<1"}
{"tautomer_a": "CC(=O)NC=CCF", "tautomer_b": "C=C(O)N=CCCF", "delta_h_a_to_b_kcal_per_mol": 22.0, "delta_g_a_to_b_kcal_per_mol": 22.9, "b_at_equilibrium": "<1"}
{"tautomer_a": "CC(=O)NC=CCF", "tautomer_b": "CC(=O)N=CCCF", "delta_h_a_to_b_kcal_per_mol": 7.1, "delta_g_a_to_b_kcal_per_mol": 7.2, "b_at_equilibrium": "<1"}
{"tautomer_a": "CC(=O)NC=CCF", "tautomer_b": "C=C(O)NC=CCF", "delta_h_a_to_b_kcal_per_mol": 24.1, "delta_g_a_to_b_kcal_per_mol": 24.4, "b_at_equilibrium": "<1"}
{"tautomer_a": "CC(=O)NC=CCN", "tautomer_b": "C=C(O)N=CCCN", "delta_h_a_to_b_kcal_per_mol": 24.0, "delta_g_a_to_b_kcal_per_mol": 24.7, "b_at_equilibrium": "<1"}
{"tautomer_a": "CC(=O)NC=CCN", "tautomer_b": "C=C(O)NC=CCN", "delta_h_a_to_b_kcal_per_mol": 24.9, "delta_g_a_to_b_kcal_per_mol": 25.4, "b_at_equilibrium": "<1"}
{"tautomer_a": "CC(=O)NC=CCN", "tautomer_b": "CC(=O)N=CCCN", "delta_h_a_to_b_kcal_per_mol": 7.7, "delta_g_a_to_b_kcal_per_mol": 7.8, "b_at_equilibrium": "<1"}
{"tautomer_a": "CC(=O)NC=CCN", "tautomer_b": "CC(O)=NC=CCN", "delta_h_a_to_b_kcal_per_mol": 14.5, "delta_g_a_to_b_kcal_per_mol": 14.1, "b_at_equilibrium": "<1"}
{"tautomer_a": "CC(=O)NC=CS", "tautomer_b": "CC(O)=NCC=S", "delta_h_a_to_b_kcal_per_mol": 19.2, "delta_g_a_to_b_kcal_per_mol": 19.7, "b_at_equilibrium": "<1"}
{"tautomer_a": "CC(=O)NC=CS", "tautomer_b": "CC(O)=NC=CS", "delta_h_a_to_b_kcal_per_mol": 11.4, "delta_g_a_to_b_kcal_per_mol": 11.9, "b_at_equilibrium": "<1"}
{"tautomer_a": "CC(=O)NC=CS", "tautomer_b": "C=C(O)NCC=S", "delta_h_a_to_b_kcal_per_mol": 31.1, "delta_g_a_to_b_kcal_per_mol": 32.0, "b_at_equilibrium": "<1"}
{"tautomer_a": "CC(=O)NC=CS", "tautomer_b": "CC(=O)NCC=S", "delta_h_a_to_b_kcal_per_mol": 4.5, "delta_g_a_to_b_kcal_per_mol": 4.8, "b_at_equilibrium": "<1"}
{"tautomer_a": "CC(=O)NC=Cc1cccs1", "tautomer_b": "C=C(O)NC=Cc1cccs1", "delta_h_a_to_b_kcal_per_mol": 24.4, "delta_g_a_to_b_kcal_per_mol": 24.9, "b_at_equilibrium": "<1"}
{"tautomer_a": "CC(=O)NC=Cc1cccs1", "tautomer_b": "CC(O)=NC=Cc1cccs1", "delta_h_a_to_b_kcal_per_mol": 11.4, "delta_g_a_to_b_kcal_per_mol": 11.3, "b_at_equilibrium": "<1"}
{"tautomer_a": "CC(=O)NC=Cc1cccs1", "tautomer_b": "CC(=O)N=CCc1cccs1", "delta_h_a_to_b_kcal_per_mol": 10.8, "delta_g_a_to_b_kcal_per_mol": 10.6, "b_at_equilibrium": "<1"}
{"tautomer_a": "CC(=O)NC=Cc1cccs1", "tautomer_b": "C=C(O)N=CCc1cccs1", "delta_h_a_to_b_kcal_per_mol": 26.2, "delta_g_a_to_b_kcal_per_mol": 26.7, "b_at_equilibrium": "<1"}